Calculated bond dissociation enthalpies of CCC1CCN(S(C)(=O)=O)C1 (isolated molecules, 298.15 K, ±2 kJ/mol)

{"bond": "C-C", "radicals_formed": "methyl radical ([CH3]) + [CH2]C1CCN(S(C)(=O)=O)C1", "bond_dissociation_enthalpy_kj_per_mol": 375.8}
{"bond": "C-C", "radicals_formed": "ethyl radical ([CH2]C) + CS(=O)(=O)N1C[CH]CC1", "bond_dissociation_enthalpy_kj_per_mol": 365.8}
{"bond": "N-S", "radicals_formed": "CCC1CC[N]C1 + C[S](=O)=O", "bond_dissociation_enthalpy_kj_per_mol": 292.2}
{"bond": "C-S", "radicals_formed": "CCC1CCN([S](=O)=O)C1 + methyl radical ([CH3])", "bond_dissociation_enthalpy_kj_per_mol": 304.8}
{"bond": "C-H", "radicals_formed": "[CH2]CC1CCN(S(C)(=O)=O)C1 + hydrogen atom ([H])", "bond_dissociation_enthalpy_kj_per_mol": 424.9}
{"bond": "C-H", "radicals_formed": "C[CH]C1CCN(S(C)(=O)=O)C1 + hydrogen atom ([H])", "bond_dissociation_enthalpy_kj_per_mol": 414.5}
{"bond": "C-H", "radicals_formed": "CC[C]1CCN(S(C)(=O)=O)C1 + hydrogen atom ([H])", "bond_dissociation_enthalpy_kj_per_mol": 404.5}
{"bond": "C-H", "radicals_formed": "CCC1[CH]CN(S(C)(=O)=O)C1 + hydrogen atom ([H])", "bond_dissociation_enthalpy_kj_per_mol": 412.9}
{"bond": "C-H", "radicals_formed": "CCC1C[CH]N(S(C)(=O)=O)C1 + hydrogen atom ([H])", "bond_dissociation_enthalpy_kj_per_mol": 387.7}
{"bond": "C-H", "radicals_formed": "[CH2]S(=O)(=O)N1CCC(CC)C1 + hydrogen atom ([H])", "bond_dissociation_enthalpy_kj_per_mol": 431.2}
{"bond": "C-H", "radicals_formed": "CCC1[CH]N(S(C)(=O)=O)CC1 + hydrogen atom ([H])", "bond_dissociation_enthalpy_kj_per_mol": 389.4}